Bond lengths and angles (computed, gas phase, atoms numbered as in the SMILES, hydrogens last):

**CCc1ccc2c(CN)c[nH]c2c1**

bond	length (Å)
C1-C2	1.528
C2-C3	1.505
C3:C4	1.411
C4:C5	1.382
C5:C6	1.402
C6:C7	1.438
C7-C8	1.495
C8-N9	1.468
C7:C10	1.367
C10:N11	1.380
N11:C12	1.373
C12:C13	1.396
C13:C3	1.386
C12:C6	1.409

angle	value (degrees)
C1-C2-C3	112.0
C2-C3-C4	119.6
C2-C3-C13	120.6
C4-C3-C13	119.8
C3-C4-C5	122.0
C4-C5-C6	118.9
C5-C6-C7	133.9
C5-C6-C12	118.7
C7-C6-C12	107.4
C6-C7-C8	126.7
C6-C7-C10	106.2
C8-C7-C10	127.1
C7-C8-N9	115.4
C7-C10-N11	110.0

**CCc1ccc2c(CO)c[nH]c2c1**

bond	length (Å)
C1-C2	1.528
C2-C3	1.505
C3:C4	1.412
C4:C5	1.381
C5:C6	1.402
C6:C7	1.438
C7-C8	1.488
C8-O9	1.425
C7:C10	1.368
C10:N11	1.377
N11:C12	1.375
C12:C13	1.396
C13:C3	1.386
C12:C6	1.408

angle	value (degrees)
C1-C2-C3	112.0
C2-C3-C4	119.6
C2-C3-C13	120.6
C4-C3-C13	119.8
C3-C4-C5	122.1
C4-C5-C6	118.7
C5-C6-C7	133.9
C5-C6-C12	118.9
C7-C6-C12	107.2
C6-C7-C8	127.0
C6-C7-C10	106.4
C8-C7-C10	126.6
C7-C8-O9	112.8
C7-C10-N11	109.8

**CCc1ccc2c(F)c[nH]c2c1**

bond	length (Å)
C1-C2	1.528
C2-C3	1.505
C3:C4	1.414
C4:C5	1.379
C5:C6	1.402
C6:C7	1.423
C7-F8	1.336
C7:C9	1.361
C9:N10	1.384
N10:C11	1.372
C11:C12	1.397
C12:C3	1.384
C11:C6	1.410

angle	value (degrees)
C1-C2-C3	112.0
C2-C3-C4	119.3
C2-C3-C12	120.7
C4-C3-C12	119.9
C3-C4-C5	122.1
C4-C5-C6	118.4
C5-C6-C7	135.1
C5-C6-C11	119.5
C7-C6-C11	105.4
C6-C7-F8	124.9
C6-C7-C9	109.4
F8-C7-C9	125.7
C7-C9-N10	107.5
C9-N10-C11	109.6

**CCc1ccc2c(NC(C)=O)c[nH]c2c1**

bond	length (Å)
C1-C2	1.528
C2-C3	1.505
C3:C4	1.412
C4:C5	1.381
C5:C6	1.401
C6:C7	1.433
C7-N8	1.398
N8-C9	1.362
C9-C10	1.509
C9=O11	1.218
C7:C12	1.369
C12:N13	1.383
N13:C14	1.369
C14:C15	1.396
C15:C3	1.386
C14:C6	1.409

angle	value (degrees)
C1-C2-C3	112.2
C2-C3-C4	119.5
C2-C3-C15	120.7
C4-C3-C15	119.8
C3-C4-C5	121.9
C4-C5-C6	118.8
C5-C6-C7	134.4
C5-C6-C14	119.1
C7-C6-C14	106.5
C6-C7-N8	123.4
C6-C7-C12	107.8
N8-C7-C12	128.8
C7-N8-C9	125.0
N8-C9-C10	115.3